Computed enthalpies of homolysis (isolated molecules, 298.15 K, from a machine-learned potential, ±2 kJ/mol):

CSc1ccc2nc(N)[nH]c2c1:

| bond | radicals formed | enthalpy of homolysis (kJ/mol) |
| --- | --- | --- |
| C-S | [CH3] + Nc1nc2ccc([S])cc2[nH]1 | 267 |
| N-H | CSc1ccc2c(c1)[N]C(N)=N2 + [H] | 348 |
| N-H | CSc1ccc2nc([NH])[nH]c2c1 + [H] | 355 |
| C-S | C[S] + Nc1nc2cc[c]cc2[nH]1 | 361 |
| C-H | [CH2]Sc1ccc2nc(N)[nH]c2c1 + [H] | 390 |
| C-N | CSc1ccc2n[c][nH]c2c1 + [NH2] | 468 |
| C-H | CSc1[c]cc2nc(N)[nH]c2c1 + [H] | 471 |
| C-H | CSc1[c]c2[nH]c(N)nc2cc1 + [H] | 477 |
| C-H | CSc1c[c]c2nc(N)[nH]c2c1 + [H] | 478 |

C=CC(CC(C=C)N(C)C)C1CCC1:

| bond | radicals formed | enthalpy of homolysis (kJ/mol) |
| --- | --- | --- |
| C-N | C=C[CH]CC(C=C)C1CCC1 + C[N]C | 268 |
| C-C | [CH2]C(C=C)C1CCC1 + C=C[CH]N(C)C | 286 |
| C-C | C=C[CH]C1CCC1 + [CH2]C(C=C)N(C)C | 311 |
| C-C | C=C[CH]CC(C=C)N(C)C + [CH]1CCC1 | 320 |
| C-N | C=CC(CC(C=C)C1CCC1)[N]C + [CH3] | 321 |
| C-H | C=C[C](CC(C=C)C1CCC1)N(C)C + [H] | 335 |
| C-H | C=C[C](CC(C=C)N(C)C)C1CCC1 + [H] | 359 |
| C-C | C=CC(C[CH]N(C)C)C1CCC1 + [CH]=C | 385 |
| C-H | [CH2]N(C)C(C=C)CC(C=C)C1CCC1 + [H] | 389 |
| C-H | C=CC(CC(C=C)N(C)C)[C]1CCC1 + [H] | 413 |
| C-H | C=CC([CH]C(C=C)N(C)C)C1CCC1 + [H] | 414 |
| C-C | [CH]=C + C=CC(C[CH]C1CCC1)N(C)C | 417 |
| C-H | C=CC(CC(C=C)N(C)C)C1C[CH]C1 + [H] | 418 |
| C-H | C=CC(CC(C=C)N(C)C)C1[CH]CC1 + [H] | 420 |
| C-H | C=[C]C(CC(C=C)C1CCC1)N(C)C + [H] | 448 |
| C-H | C=[C]C(CC(C=C)N(C)C)C1CCC1 + [H] | 451 |
| C-H | [CH]=CC(CC(C=C)C1CCC1)N(C)C + [H] | 462 |
| C-H | [CH]=CC(CC(C=C)N(C)C)C1CCC1 + [H] | 465 |